Conformers, computed (isolated molecules, atoms numbered as in the SMILES, hydrogens last, ±0.004 eV)

**C1CCC(/N=N/[C@H]2CCC[C@H]3OCN[C@H]32)CC1**

| conformer | shape | energy above the lowest (eV) |
| --- | --- | --- |
| 1 | C3-C4-N5-N6 -123°; N5-N6-C7-C8 106° | 0.000 |
| 2 | C3-C4-N5-N6 -114°; N5-N6-C7-C8 112° | 0.003 |
| 3 | C3-C4-N5-N6 102°; N5-N6-C7-C8 94° | 0.062 |
| 4 | C3-C4-N5-N6 -124°; N5-N6-C7-C8 108° | 0.206 |

**C1CCC(/N=N/[C@H]2CCC[C@H]3OCN[C@@H]32)CC1**

| conformer | shape | energy above the lowest (eV) |
| --- | --- | --- |
| 1 | C3-C4-N5-N6 125°; N5-N6-C7-C8 130°; N5 on C4 equatorial; N6 on C7 equatorial; O12 on C11 equatorial; N14 on C15 equatorial | 0.000 |
| 2 | C3-C4-N5-N6 115°; N5-N6-C7-C8 -83°; N5 on C4 equatorial; N6 on C7 equatorial; O12 on C11 equatorial; N14 on C15 equatorial | 0.088 |
| 3 | C3-C4-N5-N6 132°; N5-N6-C7-C8 127° | 0.252 |
| 4 | C3-C4-N5-N6 138°; N5-N6-C7-C8 134° | 0.253 |
| 5 | C3-C4-N5-N6 -13°; N5-N6-C7-C8 119° | 0.314 |

**C1CCC(/N=N/[C@H]2CCC[C@@H]3OCN[C@H]23)CC1**

| conformer | shape | energy above the lowest (eV) |
| --- | --- | --- |
| 1 | C3-C4-N5-N6 -111°; N5-N6-C7-C8 134° | 0.000 |
| 2 | C3-C4-N5-N6 -110°; N5-N6-C7-C8 130° | 0.012 |
| 3 | C3-C4-N5-N6 118°; N5-N6-C7-C8 119° | 0.067 |
| 4 | C3-C4-N5-N6 -116°; N5-N6-C7-C8 -9° | 0.121 |
| 5 | C3-C4-N5-N6 109°; N5-N6-C7-C8 109° | 0.238 |

**CC(=O)C[C@H](O)/C=C/C(=O)OC(F)(F)F**

| conformer | shape | energy above the lowest (eV) |
| --- | --- | --- |
| 1 | C1-C2-C4-C5 -175°; C2-C4-C5-O6 -62°; C4-C5-O6-H22 64°; C4-C5-C7-C8 -104°; C7-C8-C9-O10 -1°; hydrogen bond O6-H···O3 2.08 Å | 0.000 |
| 2 | C1-C2-C4-C5 -177°; C2-C4-C5-O6 -61°; C4-C5-O6-H22 64°; C4-C5-C7-C8 -106°; C7-C8-C9-O10 179°; hydrogen bond O6-H···O3 2.08 Å | 0.007 |
| 3 | C1-C2-C4-C5 -174°; C2-C4-C5-O6 -60°; C4-C5-O6-H22 64°; C4-C5-C7-C8 -12°; C7-C8-C9-O10 2°; hydrogen bond O6-H···O3 2.06 Å | 0.022 |
| 4 | C1-C2-C4-C5 162°; C2-C4-C5-O6 62°; C4-C5-O6-H22 -58°; C4-C5-C7-C8 -15°; C7-C8-C9-O10 -178°; hydrogen bond O6-H···O3 2.02 Å | 0.045 |
| 5 | C1-C2-C4-C5 -167°; C2-C4-C5-O6 -167°; C4-C5-O6-H22 179°; C4-C5-C7-C8 -106°; C7-C8-C9-O10 0° | 0.070 |

**O=C(CCCl)SCc1ccco1**

| conformer | shape | energy above the lowest (eV) |
| --- | --- | --- |
| 1 | O1-C2-C3-C4 -43°; C2-C3-C4-Cl5 -69°; O1-C2-S6-C7 -4°; C2-S6-C7-C8 -82°; S6-C7-C8-C9 97° | 0.000 |
| 2 | O1-C2-C3-C4 45°; C2-C3-C4-Cl5 68°; O1-C2-S6-C7 -2°; C2-S6-C7-C8 -82°; S6-C7-C8-C9 93° | 0.007 |
| 3 | O1-C2-C3-C4 8°; C2-C3-C4-Cl5 179°; O1-C2-S6-C7 4°; C2-S6-C7-C8 81°; S6-C7-C8-C9 -97° | 0.012 |
| 4 | O1-C2-C3-C4 44°; C2-C3-C4-Cl5 68°; O1-C2-S6-C7 1°; C2-S6-C7-C8 -178°; S6-C7-C8-C9 103° | 0.056 |

**COc1ccc([C@H](O)CC(=O)CCO)cc1**

| conformer | shape | energy above the lowest (eV) |
| --- | --- | --- |
| 1 | C1-O2-C3-C4 179°; C5-C6-C7-O8 -157°; C6-C7-O8-H23 177°; C6-C7-C9-C10 -177°; C7-C9-C10-O11 -9°; hydrogen bond O8-H···O11 2.08 Å; hydrogen bond O14-H···O11 2.18 Å | 0.000 |
| 2 | C1-O2-C3-C4 180°; C5-C6-C7-O8 42°; C6-C7-O8-H23 56°; C6-C7-C9-C10 -58°; C7-C9-C10-O11 -70°; hydrogen bond O14-H···O11 2.14 Å | 0.028 |
| 3 | C1-O2-C3-C4 -2°; C5-C6-C7-O8 -142°; C6-C7-O8-H23 54°; C6-C7-C9-C10 -59°; C7-C9-C10-O11 -67°; hydrogen bond O14-H···O11 2.16 Å | 0.031 |
| 4 | C1-O2-C3-C4 179°; C5-C6-C7-O8 42°; C6-C7-O8-H23 52°; C6-C7-C9-C10 -70°; C7-C9-C10-O11 -23°; hydrogen bond O14-H···O11 2.13 Å | 0.048 |